**Reaction thermochemistry (calculated, gas phase, 298.15 K, machine-learned potential, ±0.8 kcal/mol)**

{"reaction": "FC(F)(F)c1ccc(C2C=N2)cc1 + chlorine (ClCl) → FC(F)(F)c1ccc(C2C=N2)c(Cl)c1 + hydrogen chloride (Cl)", "type": "chlorination of the aromatic ring", "heat_of_reaction_kcal_per_mol": -27.9, "delta_g_kcal_per_mol": -27.3}
{"reaction": "FC(F)(F)c1ccc(C2C=N2)cc1 + hydrogen ([H][H]) → FC(F)(F)c1ccc(C2CN2)cc1", "type": "hydrogenation of the C=N bond", "heat_of_reaction_kcal_per_mol": -34.5, "delta_g_kcal_per_mol": -25.3}
{"reaction": "FC(F)(F)c1ccc(C2C=N2)cc1 + chlorine (ClCl) → FC(F)(F)c1ccc(C2C=N2)cc1Cl + hydrogen chloride (Cl)", "type": "chlorination of the aromatic ring", "heat_of_reaction_kcal_per_mol": -26.1, "delta_g_kcal_per_mol": -25.4}
{"reaction": "FC(F)(F)c1ccc(C2C=N2)cc1 + nitric acid (O[N+](=O)[O-]) → O=[N+]([O-])c1cc(C(F)(F)F)ccc1C1C=N1 + water (O)", "type": "nitration of the aromatic ring with nitric acid", "heat_of_reaction_kcal_per_mol": -25.7, "delta_g_kcal_per_mol": -24.0}